## Reaction enthalpies from bond strengths, computed (gas phase, 298.15 K, bond dissociation enthalpies in kJ/mol, machine-learned potential, ±2 kJ/mol)

C=C(C)C(O)C(=O)CO + [H][H] → O + C=C(C)CC(=O)CO: ΔH -77 kJ/mol
  broken: O-C in C=C(C)C(O)C(=O)CO 327, H-H in [H][H] 435
  formed: O-H in O 496, C-H in C=C(C)CC(=O)CO 343

C=C(C)C(O)C(C)=O + S → CC(=O)S + C=C(C)CO: ΔH 16 kJ/mol
  broken: C-C in C=C(C)C(O)C(C)=O 287, S-H in S 380
  formed: C-S in CC(=O)S 310, C-H in C=C(C)CO 341